Reaction enthalpies from bond strengths, calculated (isolated molecules, 298.15 K, bond dissociation enthalpies in kJ/mol, ±2 kJ/mol)

c1ccc(C2OC2C2CC2)cc1 + S (hydrogen sulfide) -> Sc1ccccc1 (thiophenol) + C1CC1C1CO1 (cyclopropyloxirane); broken C-C in c1ccc(C2OC2C2CC2)cc1 463, S-H in S (hydrogen sulfide) 380; formed C-S in Sc1ccccc1 (thiophenol) 366, C-H in C1CC1C1CO1 (cyclopropyloxirane) 436; ΔH 843 - 802 = 41 kJ/mol

CCCCC(C=O)CNC(C)=O + N (ammonia) -> CCCCC(C=O)CN + CC(N)=O (acetamide); broken C-N in CCCCC(C=O)CNC(C)=O 411, N-H in N (ammonia) 449; formed C-N in CCCCC(C=O)CN 359, N-H in CC(N)=O (acetamide) 467; ΔH 860 - 826 = 34 kJ/mol

CS(=O)(=O)c1cccc2ccc(N)cc12 + CCl (chloromethane) -> Cc1ccc2cccc(S(C)(=O)=O)c2c1 + NCl; broken C-N in CS(=O)(=O)c1cccc2ccc(N)cc12 443, C-Cl in CCl (chloromethane) 350; formed C-C in Cc1ccc2cccc(S(C)(=O)=O)c2c1 436, N-Cl in NCl 256; ΔH 793 - 692 = 101 kJ/mol

C=COC(C=CC(=C)C)C1CO1 + [H][H] (hydrogen) -> C=CC (propene) + C=COC(C=C)C1CO1; broken C-C in C=COC(C=CC(=C)C)C1CO1 480, H-H in [H][H] (hydrogen) 435; formed C-H in C=CC (propene) 450, C-H in C=COC(C=C)C1CO1 468; ΔH 915 - 918 = -3 kJ/mol

N=C(CS)c1cccs1 + C (methane) -> CS (methanethiol) + CC(=N)c1cccs1; broken S-C in N=C(CS)c1cccs1 272, C-H in C (methane) 438; formed S-C in CS (methanethiol) 311, C-H in CC(=N)c1cccs1 394; ΔH 710 - 705 = 5 kJ/mol

N#CC(=O)CCl + N (ammonia) -> N#CN + O=CCCl; broken C-C in N#CC(=O)CCl 430, N-H in N (ammonia) 449; formed C-N in N#CN 489, C-H in O=CCCl 373; ΔH 879 - 862 = 17 kJ/mol